Computed reaction enthalpies from bond strengths (gas phase, 298.15 K, bond dissociation enthalpies in kJ/mol, ±2 kJ/mol)

C#COc1nnc(Cl)[nH]1 + N -> C#CN + Oc1nnc(Cl)[nH]1; broken C-O in C#COc1nnc(Cl)[nH]1 336, N-H in N 449; formed C-N in C#CN 505, O-H in Oc1nnc(Cl)[nH]1 347; ΔH 785 - 852 = -67 kJ/mol